# Proton affinities (computed, gas phase, 298.15 K, from a machine-learned potential, ±2 kJ/mol)

## C=CC(NC=CCC#N)C1CO1

| ion formed | atom | proton affinity (kJ/mol) |
| --- | --- | --- |
| C=CC([NH2+]C=CCC#N)C1CO1 | N | 907 |
| C=CC(NC=CCC#[NH+])C1CO1 | N | 826 |

## CC(C)(C)N(C1OC(Br)(NO)C(NN)CS1)C(F)(F)F

| ion formed | atom | proton affinity (kJ/mol) |
| --- | --- | --- |
| CC(C)(C)N(C1OC(Br)(NO)C([NH2+]N)CS1)C(F)(F)F | N | 922 |
| CC(C)(C)N(C1OC(Br)(NO)C(N[NH3+])CS1)C(F)(F)F | N | 913 |
| CC(C)(C)N(C1OC(Br)([NH2+]O)C(NN)CS1)C(F)(F)F | N | 908 |
| CC(C)(C)[NH+](C1OC(Br)(NO)C(NN)CS1)C(F)(F)F | N | 854 |

## C=Cc1ccc2c(N)c[nH]c2c1

| ion formed | atom | proton affinity (kJ/mol) |
| --- | --- | --- |
| C=Cc1ccc2c([NH3+])c[nH]c2c1 | N | 907 |

## C[Si](C)(C)C1CCC=CC1CCO

| ion formed | atom | proton affinity (kJ/mol) |
| --- | --- | --- |
| C[Si](C)(C)C1CCC=CC1CC[OH2+] | O | 843 |

## CCCC(=O)CSC

| ion formed | atom | proton affinity (kJ/mol) |
| --- | --- | --- |
| CCCC(=[OH+])CSC | O | 850 |
| CCCC(=O)C[SH+]C | S | 846 |